## Calculated geometry (isolated molecules, Å, at the energy minimum)

18
C6H9NO2
C 1.1275 0.1537 0.7263
H -0.1227 -1.2841 -1.4440
H 1.5390 -0.0242 1.7155
C -0.2074 -0.6095 0.5957
H -2.7145 1.0100 2.8361
H -0.0465 -1.6430 0.9074
H -1.1647 0.6941 -2.3325
C -2.0027 0.5468 2.1990
O 2.0023 0.2324 -1.5230
H -1.7580 -1.0844 -0.8088
H 1.1349 0.6909 -1.5640
N -0.7346 0.7015 -1.4169
H 0.9387 1.2209 0.6183
H -1.2819 1.3328 -0.8429
C -0.7593 -0.6442 -0.8340
O 3.0762 -1.0160 -0.0345
C -1.1912 -0.0003 1.4949
C 2.1649 -0.2773 -0.2928
SMILES: C#C[C@@H](CN)CC(=O)O

29
C11H17F
H 1.7220 0.1681 -0.7710
H -1.9543 2.4777 0.6228
H -1.1369 1.5131 -2.1553
C -0.9159 1.6635 -1.0969
H 0.3048 -2.9200 1.7700
C 0.5269 1.6336 1.3947
C 0.8141 -1.6853 -1.4514
H -1.2278 -0.3864 -0.6619
H -0.8946 -2.1963 0.7273
C 0.8077 -0.1680 -1.2699
H 1.7186 3.4725 1.9814
H -1.2026 0.4892 1.4689
H 1.5786 -1.9568 -2.1824
C -0.4248 0.3389 -0.5119
H 0.9306 -3.5580 -0.4288
F -3.1688 1.2820 -0.4405
C -2.1416 2.2259 -0.4199
H 2.0926 -2.3748 0.1295
C 1.0519 -2.5006 -0.1847
H 1.5836 -0.6461 1.5527
C 0.5049 -0.7971 1.6278
C 1.1621 2.6122 1.7029
C -0.2099 0.4242 1.0150
H 0.2761 -0.8013 2.6940
H 0.8186 0.2905 -2.2612
H -0.1246 2.4151 -1.0322
H -2.5068 3.1114 -0.9376
C 0.1614 -2.1525 1.0079
H -0.1461 -1.9749 -1.8892
SMILES: C#C[C@@H]1CCCCC[C@@H]1CCF

29
C11H17F
H -0.4992 -0.1926 -3.5680
C 1.5108 1.5141 1.3153
C -0.2527 -0.1247 0.8214
C -0.4394 -2.1130 2.4204
C 0.3305 1.2640 -2.2431
H 1.5728 0.1878 -0.2717
F -0.9364 -1.3071 3.4395
C 0.4462 -1.3012 1.5072
C -0.6962 0.1830 -2.5619
C 0.8233 0.8126 0.2274
H 0.1220 -2.9201 2.8896
H 1.3350 0.8729 -2.4320
H -2.0289 0.2011 -0.3546
H -1.8417 -1.4238 0.2217
H -0.7795 0.4406 1.5936
H 0.8583 -1.9784 0.7514
H -1.3800 -1.7615 -2.0069
H 0.1887 2.0899 -2.9430
H 1.2868 -0.9272 2.0947
C 2.0571 2.1063 2.2129
H 0.9431 2.6993 -0.7856
C -1.2885 -0.5879 -0.2086
H 0.2538 -1.4373 -1.4865
H 2.5401 2.6260 3.0022
C 0.3041 1.8174 -0.8197
H -1.2983 -2.5378 1.9020
C -0.7391 -0.9874 -1.5820
H -0.6995 2.1521 -0.5451
H -1.6931 0.6329 -2.5905
SMILES: C#C[C@@H]1CCCCC[C@H]1CCF

29
C13H16
C -1.2463 2.4918 -1.1087
H -1.8114 -0.4610 -2.6708
H 0.4962 -4.2090 0.7597
C -0.2941 2.0802 -0.1756
H 2.9551 -3.4429 -0.8876
H -0.3911 -2.1870 -1.8834
H -1.5568 3.5283 -1.1331
H -1.9456 2.4220 3.4461
H 0.8449 0.4357 0.5643
H 2.8889 -3.4431 0.8722
H -1.9193 1.6215 1.7786
C -0.4490 -0.1918 -1.0364
H 1.3299 2.8159 0.9991
C 0.0952 0.7456 -0.1528
C 0.9593 -3.6942 -0.0859
C -1.7865 1.5796 -2.0060
H 2.7239 -4.9589 -0.0116
C -0.0714 -1.6109 -1.0202
C 0.2785 3.0531 0.8162
C -0.4405 3.0829 2.1391
C 0.5892 -2.2460 -0.0459
H 0.5561 -4.1465 -0.9932
H -2.5163 1.9050 -2.7343
H 0.8969 -1.6986 0.8399
C -1.3892 0.2487 -1.9715
C 2.4714 -3.8997 -0.0252
H -0.0443 3.7846 2.8652
H 0.2677 4.0601 0.3920
C -1.4913 2.3345 2.4698
SMILES: C=CCc1cccc(/C=C/CC)c1

29
C13H16
C -0.1956 0.7467 0.1269
H -0.1786 -3.0220 -2.0030
C -2.4255 -1.4479 0.1016
H -0.1654 0.1881 -0.7992
H -3.4347 0.1939 0.8782
C -0.2802 2.2403 2.4560
C -1.3503 1.4255 2.1181
C -1.3151 0.6492 0.9534
H -0.3204 -1.8184 0.1815
H -0.3158 2.8279 3.3629
H -0.9107 -1.4337 -2.2419
H -3.3798 -1.9332 -0.0762
C 2.0808 1.6180 -0.4703
H -1.9240 -2.8704 -2.2126
H 1.7680 1.9507 -1.4622
H -1.3302 -3.2514 0.1822
C 0.8854 1.5648 0.4531
C 2.7469 0.2790 -0.5876
H -2.2192 1.3768 2.7615
C -1.0447 -2.4053 -1.7669
C 2.8198 -0.4295 -1.7131
C 0.8394 2.3059 1.6297
H 3.1630 -0.1285 0.3275
H 3.2963 -1.3987 -1.7374
H 2.4058 -0.0538 -2.6400
C -2.4622 -0.2155 0.6275
H 1.6722 2.9444 1.8944
H 2.7910 2.3540 -0.0889
C -1.2164 -2.2567 -0.2554
SMILES: C=CCc1cccc(/C=C\CC)c1

24
C9H11F2NO
H -0.5692 -1.0005 -3.3611
C 0.6550 0.6490 0.2376
H -0.3628 1.2984 -1.5228
H -1.6116 -0.5834 0.6185
C 0.4830 1.7975 2.3682
C 0.0408 1.5880 1.0654
H -0.6409 -2.6939 -1.1016
H -2.6327 -1.2805 -0.4591
C 1.5525 1.0525 2.8263
C 0.1465 0.4068 -1.1571
H 2.2060 -0.8241 0.1115
H -1.9854 0.0019 -2.8984
H 3.0222 -0.4474 2.4354
H 0.9804 0.1890 -1.8245
C 2.1894 0.1122 2.0366
F -2.1979 -1.9923 -2.7217
C 1.7306 -0.0847 0.7402
H -0.7969 2.1604 0.6900
C -1.3796 -0.8658 -2.6481
H 0.0167 2.5233 3.0175
N -1.9370 -0.5556 -0.3391
O -0.0676 -1.9354 -0.9574
C -0.8322 -0.7645 -1.2380
F 1.9905 1.2494 4.0819
SMILES: N[C@@](O)(CF)Cc1ccc(F)cc1